**Geometry and vibrations, calculated (isolated molecules, Å, at the energy minimum)**

C=C/C=C\C=N\O, C5H7NO

14
C=C/C=C\C=N\O C5H7NO
C -2.2093 -0.3335 1.8992
C -1.2807 -0.0760 0.9685
C -0.0181 -0.7875 0.9046
C 0.9666 -0.5898 0.0044
C 0.9309 0.3789 -1.0687
N 1.9405 0.4560 -1.8554
O 1.7260 1.4404 -2.8230
H -2.0501 -1.0953 2.6508
H -3.1418 0.2093 1.9276
H -1.4772 0.6935 0.2334
H 0.1344 -1.5479 1.6615
H 1.8671 -1.1861 0.0604
H 0.0787 1.0334 -1.2221
H 2.5329 1.4045 -3.3412

Frequencies (harmonic, cm-1): 101, 126, 156, 219, 294, 373, 408, 442, 547, 670, 673, 826, 928, 931, 952, 988, 994, 1025, 1084, 1202, 1263, 1280, 1334, 1381, 1435, 1491, 1616, 1661, 1683, 3144, 3150, 3161, 3181, 3195, 3247, 3842
Zero-point energy: 3.038 eV
Entropy at 298.15 K (vibrations below 60 cm^-1 counted as 60): 356.4 J/(mol K)
Rotational constants (GHz): 9.717, 1.037, 0.937

C=C/C=C/C=N/S, C5H7NS

14
C=C/C=C/C=N/S C5H7NS
C -2.0712 -2.3011 -0.8901
C -0.9258 -1.8429 -0.3684
C -0.6051 -0.4351 -0.2678
C 0.5439 0.0351 0.2542
C 0.8299 1.4488 0.3382
N 1.9411 1.8509 0.8440
S 2.1699 3.5304 0.8923
H -2.2791 -3.3587 -0.9493
H -2.8228 -1.6209 -1.2677
H -0.1865 -2.5420 0.0046
H -1.3443 0.2680 -0.6393
H 1.3020 -0.6386 0.6331
H 0.0706 2.1376 -0.0411
H 3.3774 3.4686 1.4574

Frequencies (harmonic, cm-1): 76, 97, 158, 216, 252, 285, 334, 348, 465, 550, 656, 779, 874, 929, 956, 965, 983, 1017, 1035, 1167, 1204, 1267, 1315, 1322, 1376, 1456, 1605, 1649, 1682, 2721, 3050, 3144, 3151, 3165, 3182, 3248
Zero-point energy: 2.894 eV
Entropy at 298.15 K (vibrations below 60 cm^-1 counted as 60): 371.7 J/(mol K)
Rotational constants (GHz): 20.761, 0.616, 0.598

C=C/C=C\C=N\S, C5H7NS

14
C=C/C=C\C=N\S C5H7NS
C 1.7462 -1.8061 1.6215
C 0.9331 -1.1171 0.8098
C 0.6686 0.2975 0.9907
C -0.1320 1.0709 0.2269
C -0.8795 0.6165 -0.9258
N -1.6055 1.4600 -1.5714
S -2.4497 0.8405 -2.9050
H 1.9313 -2.8589 1.4711
H 2.2419 -1.3238 2.4535
H 0.4554 -1.6337 -0.0122
H 1.1717 0.7642 1.8296
H -0.2494 2.1193 0.4659
H -0.8126 -0.4312 -1.2210
H -3.0195 2.0019 -3.2336

Frequencies (harmonic, cm-1): 96, 105, 147, 180, 263, 271, 353, 410, 429, 640, 663, 802, 828, 926, 933, 955, 988, 1014, 1026, 1089, 1204, 1261, 1321, 1370, 1412, 1474, 1593, 1638, 1678, 2720, 3075, 3149, 3158, 3181, 3193, 3247
Zero-point energy: 2.901 eV
Entropy at 298.15 K (vibrations below 60 cm^-1 counted as 60): 372.2 J/(mol K)
Rotational constants (GHz): 8.109, 0.750, 0.687

C=C/C=C\C=N/c1ccc(Cl)cc1, C11H10ClN

23
C=C/C=C\C=N/c1ccc(Cl)cc1 C11H10ClN
C 3.5039 -1.6540 2.9963
C 2.6971 -1.5504 1.9319
C 1.8527 -0.3907 1.7126
C 1.0130 -0.1857 0.6757
C 0.8655 -1.0966 -0.4524
N 0.0251 -1.0068 -1.4163
C -0.9680 -0.0077 -1.3988
C -1.0229 0.9067 -2.4514
C -2.0250 1.8654 -2.4992
C -2.9958 1.8882 -1.5056
Cl -4.2581 3.0730 -1.5725
C -2.9731 0.9698 -0.4657
C -1.9550 0.0255 -0.4126
H 4.1253 -2.5237 3.1480
H 3.5562 -0.8660 3.7359
H 2.6676 -2.3602 1.2156
H 1.9098 0.3771 2.4763
H 0.4254 0.7219 0.6541
H 1.5634 -1.9250 -0.5212
H -0.2728 0.8595 -3.2278
H -2.0633 2.5839 -3.3045
H -3.7415 0.9958 0.2926
H -1.9295 -0.6998 0.3892

Frequencies (harmonic, cm-1): 26, 40, 72, 116, 132, 165, 206, 291, 313, 342, 366, 386, 417, 466, 547, 571, 640, 649, 672, 710, 748, 811, 831, 836, 858, 929, 940, 954, 965, 976, 992, 1030, 1032, 1066, 1117, 1118, 1185, 1196, 1219, 1267, 1294, 1321, 1326, 1388, 1429, 1432, 1478, 1521, 1613, 1613, 1639, 1664, 1679, 3139, 3149, 3153, 3188, 3189, 3193, 3198, 3211, 3214, 3247
Zero-point energy: 4.865 eV
Entropy at 298.15 K (vibrations below 60 cm^-1 counted as 60): 460.8 J/(mol K)
Rotational constants (GHz): 2.068, 0.250, 0.235

C=C/C=C/C=N/c1ccccc1, C11H11N

23
C=C/C=C/C=N/c1ccccc1 C11H11N
C -5.1102 -1.5567 -0.7747
C -4.1585 -1.2579 0.1192
C -2.8215 -0.8485 -0.2558
C -1.8540 -0.5376 0.6268
C -0.5315 -0.1329 0.2010
N 0.3772 0.1676 1.0511
C 1.6522 0.5112 0.5593
C 2.3293 1.5615 1.1805
C 3.5855 1.9436 0.7317
C 4.1937 1.2625 -0.3192
C 3.5362 0.1934 -0.9170
C 2.2705 -0.1836 -0.4829
H -4.9117 -1.5024 -1.8368
H -6.0999 -1.8571 -0.4659
H -4.3765 -1.3165 1.1790
H -2.6028 -0.7946 -1.3180
H -2.0325 -0.5795 1.6941
H -0.3516 -0.0802 -0.8779
H 1.8498 2.0718 2.0034
H 4.0956 2.7684 1.2089
H 5.1770 1.5546 -0.6588
H 4.0117 -0.3538 -1.7187
H 1.7720 -1.0333 -0.9291

Frequencies (harmonic, cm-1): 42, 60, 101, 117, 166, 219, 270, 292, 324, 400, 419, 503, 508, 555, 626, 636, 659, 706, 777, 846, 848, 880, 923, 932, 966, 973, 983, 998, 1001, 1017, 1037, 1045, 1099, 1156, 1171, 1188, 1207, 1241, 1269, 1311, 1320, 1322, 1350, 1380, 1457, 1485, 1524, 1627, 1630, 1642, 1672, 1686, 3032, 3142, 3150, 3166, 3180, 3180, 3186, 3195, 3204, 3211, 3247
Zero-point energy: 5.112 eV
Entropy at 298.15 K (vibrations below 60 cm^-1 counted as 60): 434.8 J/(mol K)
Rotational constants (GHz): 3.995, 0.307, 0.290

C=C/C=C\C=N/c1ccccc1, C11H11N

23
C=C/C=C\C=N/c1ccccc1 C11H11N
C -0.4278 -4.5346 1.7096
C -0.7653 -3.3160 1.2673
C 0.2027 -2.4184 0.6640
C -0.0294 -1.1759 0.1906
C -1.3396 -0.5372 0.1629
N -1.6043 0.6645 -0.1954
C -0.5525 1.5482 -0.5164
C 0.3530 1.9769 0.4553
C 1.3376 2.9026 0.1297
C 1.4318 3.4028 -1.1641
C 0.5228 2.9806 -2.1299
C -0.4749 2.0697 -1.8077
H 0.5899 -4.8933 1.6306
H -1.1564 -5.1930 2.1576
H -1.7908 -2.9870 1.3672
H 1.2156 -2.8007 0.6039
H 0.7983 -0.6117 -0.2170
H -2.1982 -1.1420 0.4376
H 0.2702 1.5895 1.4618
H 2.0319 3.2316 0.8901
H 2.1985 4.1212 -1.4153
H 0.5842 3.3700 -3.1364
H -1.1976 1.7522 -2.5460

Frequencies (harmonic, cm-1): 24, 50, 84, 119, 155, 223, 240, 347, 358, 412, 444, 497, 549, 605, 626, 673, 707, 715, 786, 806, 832, 850, 919, 929, 938, 960, 982, 992, 999, 1016, 1030, 1045, 1066, 1096, 1170, 1188, 1197, 1220, 1267, 1311, 1326, 1351, 1387, 1429, 1477, 1483, 1522, 1613, 1626, 1645, 1664, 1679, 3137, 3149, 3153, 3179, 3185, 3188, 3194, 3195, 3201, 3210, 3247
Zero-point energy: 5.125 eV
Entropy at 298.15 K (vibrations below 60 cm^-1 counted as 60): 433.7 J/(mol K)
Rotational constants (GHz): 2.761, 0.395, 0.375